**Calculated enthalpies of isomers of C10H17NO2S (gas phase, 298.15 K, machine-learned potential, ±0.2 kcal/mol)**

| isomer | ΔH relative to the lowest isomer listed (kcal/mol) |
| --- | --- |
| C=C[C@H](N/C=C\C1CCC1)S(C)(=O)=O | 1.2 |
| C=C[C@H](N/C=C/C1CCC1)S(C)(=O)=O | 0.0 |